# Bonds broken and formed (computed, isolated molecules, 298.15 K, bond dissociation enthalpies in kcal/mol, ±0.5 kcal/mol)

CSCC(N)C#N + hydrogen chloride (Cl) → chloromethane (CCl) + N#CC(N)CS; broken C-S in CSCC(N)C#N 74.4, Cl-H in hydrogen chloride (Cl) 103.0; formed C-Cl in chloromethane (CCl) 83.6, S-H in N#CC(N)CS 88.2; ΔH 177.4 - 171.8 = 5.6 kcal/mol

C=Cc1nc(O)co1 + water (O) → C=C(O)c1nc(O)co1 + hydrogen ([H][H]); broken C-H in C=Cc1nc(O)co1 106.2, O-H in water (O) 118.6; formed C-O in C=C(O)c1nc(O)co1 106.3, H-H in hydrogen ([H][H]) 104.1; ΔH 224.8 - 210.4 = 14.4 kcal/mol

CCC(OC)OC + chloromethane (CCl) → COC(C)OC + chloroethane (CCCl); broken C-C in CCC(OC)OC 88.4, C-Cl in chloromethane (CCl) 83.6; formed C-C in COC(C)OC 89.4, C-Cl in chloroethane (CCCl) 84.7; ΔH 172.0 - 174.1 = -2.1 kcal/mol

C=CCCC(=O)O + methane (C) → C=CCCC(=O)OC + hydrogen ([H][H]); broken O-H in C=CCCC(=O)O 109.8, C-H in methane (C) 104.7; formed O-C in C=CCCC(=O)OC 87.8, H-H in hydrogen ([H][H]) 104.1; ΔH 214.5 - 191.9 = 22.6 kcal/mol

CC(CN(C)C)C(N)=O + hydrogen bromide (Br) → CN(C)CC(Br)C(N)=O + methane (C); broken C-C in CC(CN(C)C)C(N)=O 84.4, Br-H in hydrogen bromide (Br) 87.2; formed C-Br in CN(C)CC(Br)C(N)=O 61.7, C-H in methane (C) 104.7; ΔH 171.6 - 166.4 = 5.2 kcal/mol